Geometry, calculated (gas phase, Å, at the energy minimum)

**O=S(=O)(c1ccc2c(c1)CCC2)[C@@]12CCC[C@@H]1CNCC2, C17H23NO2S**

Rotational constants (GHz): 0.633, 0.179, 0.169

44
O=S(=O)(c1ccc2c(c1)CCC2)[C@@]12CCC[C@@H]1CNCC2 C17H23NO2S
O 0.652 1.863 1.857
S 1.152 0.831 0.990
O 2.545 0.474 1.041
C 0.216 -0.631 1.311
C 0.799 -1.874 1.074
C 0.068 -3.034 1.318
C -1.231 -2.925 1.794
C -1.801 -1.673 2.042
C -1.082 -0.512 1.807
C -3.195 -1.834 2.593
C -3.551 -3.275 2.190
C -2.204 -4.017 2.155
C 0.737 1.294 -0.704
C -0.762 1.603 -0.814
C -0.859 2.519 -2.042
C 0.488 3.267 -2.108
C 1.395 2.661 -1.017
C 2.855 2.554 -1.437
N 2.985 1.587 -2.524
C 2.642 0.245 -2.065
C 1.162 0.216 -1.710
H 1.819 -1.920 0.720
H 0.514 -4.003 1.140
H -1.490 0.468 2.013
H -3.175 -1.729 3.681
H -3.896 -1.096 2.206
H -4.273 -3.738 2.859
H -3.979 -3.268 1.186
H -2.190 -4.850 1.454
H -1.955 -4.416 3.142
H -1.078 2.142 0.079
H -1.364 0.699 -0.904
H -1.011 1.929 -2.945
H -1.708 3.195 -1.958
H 0.959 3.132 -3.081
H 0.368 4.336 -1.941
H 1.331 3.272 -0.115
H 3.189 3.528 -1.797
H 3.464 2.283 -0.567
H 3.934 1.596 -2.869
H 2.823 -0.456 -2.880
H 3.240 -0.066 -1.202
H 0.868 -0.772 -1.349
H 0.597 0.399 -2.626

**C=CCS(=O)(=O)c1ccc([N+](=O)[O-])c(C)c1, C10H11NO4S**

Rotational constants (GHz): 0.917, 0.280, 0.263

27
C=CCS(=O)(=O)c1ccc([N+](=O)[O-])c(C)c1 C10H11NO4S
C 2.615 1.492 -0.609
C 1.861 1.662 -1.693
C 1.485 0.542 -2.604
S -0.265 0.185 -2.567
O -0.498 -0.902 -3.470
O -0.968 1.427 -2.706
C -0.528 -0.411 -0.923
C -0.358 -1.766 -0.661
C -0.532 -2.212 0.638
C -0.894 -1.303 1.625
N -1.077 -1.860 2.973
O -1.915 -1.340 3.695
O -0.385 -2.819 3.280
C -1.082 0.061 1.390
C -1.448 1.070 2.441
C -0.876 0.486 0.076
H 3.002 0.517 -0.342
H 2.870 2.322 0.032
H 1.472 2.639 -1.948
H 2.002 -0.386 -2.363
H 1.658 0.782 -3.655
H -0.112 -2.449 -1.461
H -0.401 -3.249 0.903
H -0.842 0.953 3.336
H -1.298 2.071 2.043
H -2.486 0.960 2.743
H -1.001 1.530 -0.174

**O=C(O)[C@@H]1CN(CO)CCO1, C6H11NO4**

Rotational constants (GHz): 2.292, 0.644, 0.528

22
O=C(O)[C@@H]1CN(CO)CCO1 C6H11NO4
O -1.104 -3.302 -0.715
C -0.844 -2.336 -1.375
O -1.288 -2.172 -2.624
C 0.024 -1.207 -0.840
C -0.521 -0.687 0.477
N 0.325 0.407 0.930
C -0.099 0.901 2.223
O 0.852 1.776 2.768
C 0.335 1.467 -0.071
C 0.864 0.918 -1.376
O 0.070 -0.181 -1.816
H -0.958 -1.315 -2.934
H 1.030 -1.607 -0.675
H -0.510 -1.494 1.208
H -1.564 -0.366 0.328
H -0.269 0.033 2.865
H -1.027 1.481 2.160
H 1.677 1.289 2.834
H -0.678 1.868 -0.229
H 0.974 2.276 0.278
H 0.814 1.663 -2.165
H 1.899 0.587 -1.252